Isomers, computed (isolated molecules, 298.15 K)

C16H20FN5OS (±0.3 kcal/mol)

isomer: ΔH relative to the lowest isomer listed (kcal/mol)
- CC(C)(C)c1ccc(NC(=O)[C@@H]2[C@H](Cc3nnns3)C[C@H]2F)nc1: 0.0
- CC(C)(C)c1ccc(NC(=O)[C@@H]2[C@@H](Cc3nnns3)C[C@@H]2F)nc1: 2.8
- CC(C)(C)c1ccc(NC(=O)[C@@H]2[C@H](Cc3nnns3)C[C@@H]2F)nc1: 1.4
- CC(C)(C)c1ccc(NC(=O)[C@@H]2[C@@H](Cc3nnns3)C[C@H]2F)nc1: 0.4

C8H12O3 (±0.5 kcal/mol)

- C=C(C)/C=C(\O)COC(C)=O: 18.1
- C=C(CO/C=C/[C@@H]1CO1)OC: 81.9
- C#CCOC(=O)[C@@H](O)C(C)C: 43.5
- COCCC(=O)/C=C/[C@@H]1CO1: 63.1
- C#CCC(O)(O)CCC(C)=O: 37.0
- C=CO[C@@H](/C=C/OC)[C@@H]1CO1: 83.7
- CC(=O)CC(=O)[C@@H](O)C1CC1: 29.0
- C=CCC[C@@H](C=O)CC(=O)O: 12.7
- C=C[C@@H]1CCC[C@H](C(=O)O)O1: 11.0
- C=C(CO/C=C/C)C(=O)OC: 37.4
- O=C(O)C[C@@H]1CCC=C[C@@H]1O: 0.0
- COC[C@@H](CO)c1ccco1: 37.5

C9H15O3P (±0.2 kcal/mol)

- C=C(CO/C=C/OC(C)=O)P(C)C: 1.2
- C=C(CO/C=C\OC(C)=O)P(C)C: 0.0

C5H8O4 (±0.19 kcal/mol)

- O=C(O)[C@@H](CO)[C@@H]1CO1: 1.2
- O=C(O)[C@@H](CO)[C@H]1CO1: 0.0

C14H17N (±0.2 kcal/mol)

- C(=C/[C@@H]1C[C@@H]1c1ccncc1)/C1CCC1: 2.6
- C(=C/[C@@H]1C[C@H]1c1ccncc1)/C1CCC1: 1.0
- C(=C\[C@@H]1C[C@H]1c1ccncc1)/C1CCC1: 0.0
- C(=C\[C@@H]1C[C@@H]1c1ccncc1)/C1CCC1: 1.7

C5H11NO (±0.3 kcal/mol)

- NC[C@@H]1CC[C@@H]1O: 8.0
- C/C(=C/N)CCO: 0.0
- CCC(CC)N=O: 36.0

C6H13BN2O3 (±0.2 kcal/mol)

- OB(O)[C@@H]1NCN[C@H]2CCO[C@@H]21: 2.0
- OB(O)[C@@H]1NCN[C@@H]2CCO[C@@H]21: 0.0
- OB(O)[C@@H]1NCN[C@@H]2CCO[C@H]21: 2.4
- OB(O)[C@@H]1NCN[C@H]2CCO[C@H]21: 0.1

C6H9FO2 (±0.19 kcal/mol)

- C[C@@H]1C(=O)OC[C@@H]1CF: 0.9
- C[C@@H]1C(=O)OC[C@H]1CF: 0.0